## Calculated electron affinities of radicals (isolated molecules, 298.15 K, ±0.02 eV)

| radical | anion | electron affinity (eV) |
| --- | --- | --- |
| [C]#CCOC(=O)C(O)SC | [C-]#CCOC(=O)C(O)SC | 3.627 |
| C#CCOC(=O)[C](O)SC | C#CCOC(=O)[C-](O)SC | 1.600 |